Bonds broken and formed, calculated (isolated molecules, 298.15 K, bond dissociation enthalpies in kcal/mol, from a machine-learned potential, ±0.5 kcal/mol)

CS(=O)(=O)c1ccc(C=O)o1 + ClCl -> O=CCl + CS(=O)(=O)c1ccc(Cl)o1; broken C-C in CS(=O)(=O)c1ccc(C=O)o1 105.0, Cl-Cl in ClCl 57.8; formed C-Cl in O=CCl 82.9, C-Cl in CS(=O)(=O)c1ccc(Cl)o1 97.3; ΔH 162.8 - 180.2 = -17.4 kcal/mol

CN=CCC(C)C + S -> CS + CCCC=NC; broken C-C in CN=CCC(C)C 88.6, S-H in S 90.9; formed C-S in CS 74.4, C-H in CCCC=NC 98.8; ΔH 179.5 - 173.2 = 6.3 kcal/mol